Computed conformers of CC(=O)N[C@@H]1CC[C@@H]2CCC[C@H]21 (isolated molecules, atoms numbered as in the SMILES, hydrogens last, machine-learned potential, ±0.1 kcal/mol)

conformer: shape | energy above the lowest (kcal/mol)
- 1: C1-C2-N4-C5 -178°; C2-N4-C5-C6 -161° | 0.00
- 2: C1-C2-N4-C5 178°; C2-N4-C5-C6 -69° | 0.22
- 3: C1-C2-N4-C5 176°; C2-N4-C5-C6 59° | 0.78
- 4: C1-C2-N4-C5 11°; C2-N4-C5-C6 -155° | 2.11
- 5: C1-C2-N4-C5 -11°; C2-N4-C5-C6 -80° | 2.34